# Electron affinities of radicals (computed, gas phase, 298.15 K, machine-learned potential, ±0.5 kcal/mol)

radical: anion | electron affinity (kcal/mol)
[CH2]C(=O)CCN=C=N: [CH2-]C(=O)CCN=C=N | 50.2
CC(=O)[CH]CN=C=N: CC(=O)[CH-]CN=C=N | 51.8